Computed conformers of C[C@@H]([C@H]1CC[C@@H](C(N)=O)CNC1)[C@@]1(C=O)C[C@@H]2OCCC[C@@H]21 (gas phase, atoms numbered as in the SMILES, hydrogens last, from a machine-learned potential, ±0.004 eV)

| conformer | shape | energy above the lowest (eV) |
| --- | --- | --- |
| 1 | C1-C2-C3-C4 -64°; C5-C6-C7-N8 97°; C6-C7-N8-H33 5°; C1-C2-C13-C14 -173°; C2-C13-C14-O15 123°; hydrogen bond N8-H···N11 2.02 Å | 0.000 |
| 2 | C1-C2-C3-C4 -64°; C5-C6-C7-N8 95°; C6-C7-N8-H33 180°; C1-C2-C13-C14 -173°; C2-C13-C14-O15 122°; hydrogen bond N8-H···N11 2.02 Å | 0.001 |
| 3 | C1-C2-C3-C4 -86°; C5-C6-C7-N8 -136°; C6-C7-N8-H33 -174°; C1-C2-C13-C14 -68°; C2-C13-C14-O15 103° | 0.032 |
| 4 | C1-C2-C3-C4 -85°; C5-C6-C7-N8 -120°; C6-C7-N8-H33 -4°; C1-C2-C13-C14 59°; C2-C13-C14-O15 101° | 0.124 |